Computed bond lengths and angles (isolated molecules, atoms numbered as in the SMILES, hydrogens last):

**NC(=O)c1cn[nH]c1/N=C/[C@@H]1CCCNC1**

| bond | length (Å) |
| --- | --- |
| N1-C2 | 1.368 |
| C2=O3 | 1.221 |
| C2-C4 | 1.471 |
| C4:C5 | 1.416 |
| C5:N6 | 1.323 |
| N6:N7 | 1.348 |
| N7:C8 | 1.347 |
| C8-N9 | 1.388 |
| N9=C10 | 1.279 |
| C10-C11 | 1.485 |
| C11-C12 | 1.532 |
| C12-C13 | 1.524 |
| C13-C14 | 1.525 |
| C14-N15 | 1.458 |
| N15-C16 | 1.455 |
| C8:C4 | 1.395 |
| C16-C11 | 1.542 |

| angle | value (degrees) |
| --- | --- |
| N1-C2-O3 | 121.3 |
| N1-C2-C4 | 114.6 |
| O3-C2-C4 | 124.1 |
| C2-C4-C5 | 127.9 |
| C2-C4-C8 | 128.0 |
| C5-C4-C8 | 103.9 |
| C4-C5-N6 | 112.4 |
| C5-N6-N7 | 103.9 |
| N6-N7-C8 | 114.0 |
| N7-C8-N9 | 118.5 |
| N7-C8-C4 | 105.7 |
| N9-C8-C4 | 135.5 |
| C8-N9-C10 | 117.8 |
| N9-C10-C11 | 121.5 |

**Cc1ccc(CC(=O)OC(=O)CP(C)C)cc1**

| bond | length (Å) |
| --- | --- |
| C1-C2 | 1.503 |
| C2:C3 | 1.398 |
| C3:C4 | 1.386 |
| C4:C5 | 1.397 |
| C5-C6 | 1.508 |
| C6-C7 | 1.513 |
| C7=O8 | 1.190 |
| C7-O9 | 1.398 |
| O9-C10 | 1.365 |
| C10=O11 | 1.201 |
| C10-C12 | 1.498 |
| C12-P13 | 1.851 |
| P13-C14 | 1.838 |
| P13-C15 | 1.834 |
| C5:C16 | 1.390 |
| C16:C17 | 1.394 |
| C17:C2 | 1.391 |

| angle | value (degrees) |
| --- | --- |
| C1-C2-C3 | 120.5 |
| C1-C2-C17 | 121.3 |
| C3-C2-C17 | 118.1 |
| C2-C3-C4 | 121.0 |
| C3-C4-C5 | 120.7 |
| C4-C5-C6 | 119.9 |
| C4-C5-C16 | 118.6 |
| C6-C5-C16 | 121.5 |
| C5-C6-C7 | 112.2 |
| C6-C7-O8 | 125.7 |
| C6-C7-O9 | 115.6 |
| O8-C7-O9 | 118.4 |
| C7-O9-C10 | 119.6 |
| O9-C10-O11 | 122.7 |

**Cc1ncc(NS(=O)(=O)c2nccc(F)c2P(C)C)c(F)n1**

| bond | length (Å) |
| --- | --- |
| C1-C2 | 1.494 |
| C2:N3 | 1.332 |
| N3:C4 | 1.335 |
| C4:C5 | 1.388 |
| C5-N6 | 1.413 |
| N6-S7 | 1.651 |
| S7=O8 | 1.418 |
| S7=O9 | 1.426 |
| S7-C10 | 1.801 |
| C10:N11 | 1.323 |
| N11:C12 | 1.335 |
| C12:C13 | 1.384 |
| C13:C14 | 1.383 |
| C14-F15 | 1.336 |
| C14:C16 | 1.391 |
| C16-P17 | 1.850 |
| P17-C18 | 1.830 |
| P17-C19 | 1.833 |
| C5:C20 | 1.390 |
| C20-F21 | 1.335 |
| C20:N22 | 1.301 |
| N22:C2 | 1.344 |
| C16:C10 | 1.409 |

| angle | value (degrees) |
| --- | --- |
| C1-C2-N3 | 118.1 |
| C1-C2-N22 | 116.9 |
| N3-C2-N22 | 125.0 |
| C2-N3-C4 | 117.2 |
| N3-C4-C5 | 122.5 |
| C4-C5-N6 | 123.1 |
| C4-C5-C20 | 114.3 |
| N6-C5-C20 | 122.6 |
| C5-N6-S7 | 118.2 |
| N6-S7-O8 | 107.4 |
| N6-S7-O9 | 105.8 |
| N6-S7-C10 | 104.8 |
| O8-S7-O9 | 122.3 |
| O8-S7-C10 | 108.5 |

**c1ccc(OC2CCCCCC2)nc1**

| bond | length (Å) |
| --- | --- |
| C1:C2 | 1.398 |
| C2:C3 | 1.377 |
| C3:C4 | 1.404 |
| C4-O5 | 1.345 |
| O5-C6 | 1.445 |
| C6-C7 | 1.524 |
| C7-C8 | 1.528 |
| C8-C9 | 1.528 |
| C9-C10 | 1.525 |
| C10-C11 | 1.528 |
| C11-C12 | 1.530 |
| C4:N13 | 1.321 |
| N13:C14 | 1.344 |
| C14:C1 | 1.380 |
| C12-C6 | 1.520 |

| angle | value (degrees) |
| --- | --- |
| C2-C1-C14 | 117.9 |
| C1-C2-C3 | 119.3 |
| C2-C3-C4 | 117.9 |
| C3-C4-O5 | 115.9 |
| C3-C4-N13 | 123.8 |
| O5-C4-N13 | 120.3 |
| C4-O5-C6 | 118.1 |
| O5-C6-C7 | 110.1 |
| O5-C6-C12 | 104.2 |
| C7-C6-C12 | 115.6 |
| C6-C7-C8 | 115.8 |
| C7-C8-C9 | 113.0 |
| C8-C9-C10 | 115.8 |
| C9-C10-C11 | 115.8 |

**CC(=O)O/C=C/[C@@H]1C[C@H]1O**

| bond | length (Å) |
| --- | --- |
| C1-C2 | 1.497 |
| C2=O3 | 1.200 |
| C2-O4 | 1.360 |
| O4-C5 | 1.383 |
| C5=C6 | 1.329 |
| C6-C7 | 1.477 |
| C7-C8 | 1.511 |
| C8-C9 | 1.487 |
| C9-O10 | 1.396 |
| C9-C7 | 1.509 |

| angle | value (degrees) |
| --- | --- |
| C1-C2-O3 | 126.1 |
| C1-C2-O4 | 110.1 |
| O3-C2-O4 | 123.8 |
| C2-O4-C5 | 117.0 |
| O4-C5-C6 | 119.2 |
| C5-C6-C7 | 123.7 |
| C6-C7-C8 | 122.2 |
| C6-C7-C9 | 120.2 |
| C8-C7-C9 | 59.0 |
| C7-C8-C9 | 60.4 |
| C8-C9-O10 | 115.8 |
| C8-C9-C7 | 60.6 |
| O10-C9-C7 | 119.4 |

**CC(=O)O/C=C\[C@@H]1C[C@H]1O**

| bond | length (Å) |
| --- | --- |
| C1-C2 | 1.497 |
| C2=O3 | 1.199 |
| C2-O4 | 1.362 |
| O4-C5 | 1.386 |
| C5=C6 | 1.332 |
| C6-C7 | 1.476 |
| C7-C8 | 1.523 |
| C8-C9 | 1.481 |
| C9-O10 | 1.398 |
| C9-C7 | 1.510 |

| angle | value (degrees) |
| --- | --- |
| C1-C2-O3 | 126.2 |
| C1-C2-O4 | 110.0 |
| O3-C2-O4 | 123.8 |
| C2-O4-C5 | 117.1 |
| O4-C5-C6 | 120.7 |
| C5-C6-C7 | 128.9 |
| C6-C7-C8 | 123.0 |
| C6-C7-C9 | 123.1 |
| C8-C7-C9 | 58.4 |
| C7-C8-C9 | 60.4 |
| C8-C9-O10 | 115.6 |
| C8-C9-C7 | 61.2 |
| O10-C9-C7 | 118.3 |